Proton affinities (computed, isolated molecules, 298.15 K, machine-learned potential, ±0.02 eV)

O=C1CC(CO)CN1F:

ion formed	atom	proton affinity (eV)
OCC1CC(=[OH+])N(F)C1	O	9.104
O=C1CC(C[OH2+])CN1F	O	7.838

O=C1CC(CO)CN1S:

ion formed	atom	proton affinity (eV)
OCC1CC(=[OH+])N(S)C1	O	9.511
O=C1CC(C[OH2+])CN1S	O	8.162

O=C1CC(CO)CN1c1ccccc1:

ion formed	atom	proton affinity (eV)
OCC1CC(=[OH+])N(c2ccccc2)C1	O	9.675
O=C1CC(C[OH2+])CN1c1ccccc1	O	8.093

O=C1CC(Cc2ccccc2)CN1:

ion formed	atom	proton affinity (eV)
[OH+]=C1CC(Cc2ccccc2)CN1	O	9.435

O=C1CC(Cc2ccccc2)CN1C(F)(F)F:

ion formed	atom	proton affinity (eV)
[OH+]=C1CC(Cc2ccccc2)CN1C(F)(F)F	O	8.972

O=C1CC(Cc2ccccc2)CN1CO:

ion formed	atom	proton affinity (eV)
OCN1CC(Cc2ccccc2)CC1=[OH+]	O	9.556